Calculated positions (pm), displacements from the relaxed shape (pm), forces (nN, ±0.014) and work on the way back, half of force times distance (zJ), distorted molecules. Atoms in the order of the SMILES, hydrogens last

CO[C@@](O)(S)CC1CCC1:

24
positions, displacements, forces, work
C -74.9 293.1 119.6 6.7 0.0 2.4 -6.308 3.191 -2.962 25
O -4.4 196.2 62.6 -5.4 3.1 3.7 4.260 -5.195 -3.403 26
C -48.1 138.8 -62.2 -1.6 2.5 -3.1 0.561 -1.097 2.420 6
O -181.5 94.6 -49.2 -2.5 2.7 -2.2 1.027 -2.706 1.674 7
S -56.8 254.7 -197.0 2.4 -3.5 -0.6 0.937 1.816 -0.967 2
C 50.9 21.3 -97.9 0.9 -2.6 -3.8 0.206 3.250 4.614 13
C 57.6 -88.2 10.8 -1.6 -3.6 -0.8 3.729 3.602 0.118 10
C -55.7 -185.2 26.0 1.0 1.1 -4.0 0.022 -1.221 4.111 9
C 53.2 -295.1 53.7 3.6 0.1 -1.2 -1.646 -0.147 -1.601 2
C 155.8 -208.5 -18.6 4.3 -3.6 -0.9 -1.665 1.311 -0.702 6
H -92.4 377.0 47.5 5.0 1.4 -0.5 0.547 -0.276 1.080 -1
H -175.9 259.1 143.1 2.1 7.2 -3.4 -0.362 -0.085 0.344 1
H -32.4 325.6 207.3 -4.3 -2.5 2.2 2.173 1.131 2.863 3
H -173.3 12.2 8.7 4.2 2.6 6.0 -0.671 2.584 -1.855 4
H 71.3 304.3 -186.6 3.2 6.6 -1.1 -1.392 -0.777 0.096 5
H 13.0 -16.3 -186.5 -5.3 2.6 2.8 -0.709 -1.414 -3.092 4
H 147.4 74.1 -112.8 -1.2 6.0 -3.9 -0.582 -1.172 0.026 3
H 89.6 -36.5 110.6 4.4 4.3 2.6 -1.296 -1.759 -2.568 10
H -130.3 -163.7 106.9 -0.4 4.7 -2.0 0.983 -0.517 -0.822 1
H -108.9 -212.4 -59.8 -0.3 -9.1 4.7 -1.074 0.104 -2.608 6
H 70.0 -300.4 157.1 -2.9 3.1 -3.8 0.639 -0.526 2.170 6
H 33.2 -392.3 9.5 2.1 2.1 -5.0 0.037 -0.233 0.430 1
H 150.8 -231.1 -126.6 -2.7 -4.7 -2.0 0.492 0.224 0.656 2
H 257.8 -202.3 17.3 4.3 -1.2 -2.7 0.094 -0.088 -0.024 0

Sum of the work: 149 zJ. Energy above the relaxed shape: 147 zJ

O=[N+]([O-])c1ccc(C(O)(O)CCl)cc1:

22
positions, displacements, forces, work
O -112.5 439.9 -19.2 -2.8 -0.3 0.1 0.887 0.764 0.438 1
N -157.0 342.4 -76.5 0.2 0.6 -2.3 0.839 -0.285 1.648 2
O -255.5 345.0 -145.6 0.1 2.1 1.0 -1.456 -0.619 -1.579 2
C -89.7 213.2 -50.9 1.7 0.6 0.1 -0.840 -0.682 -0.620 1
C 18.2 210.2 36.9 0.0 2.5 3.2 -1.828 -4.910 -2.747 11
C 78.5 85.3 59.8 -1.0 0.2 3.8 -0.881 1.533 -0.770 1
C 30.1 -26.6 -6.1 -1.5 3.1 0.7 0.479 -1.723 0.333 3
C 89.0 -165.8 20.7 -5.1 -0.3 0.3 4.401 2.205 -1.622 12
O 224.2 -141.7 65.6 -0.4 2.4 1.0 -1.867 0.907 -0.739 -1
O 92.5 -244.6 -94.4 1.0 2.9 -0.9 -2.229 -1.442 1.414 4
C 12.0 -237.7 121.9 2.6 -1.2 -3.9 -3.350 0.023 2.752 10
Cl 89.0 -386.5 179.2 1.2 0.1 -1.6 0.062 -0.217 -0.246 0
C -76.6 -20.5 -94.9 1.9 1.2 -3.0 -0.678 0.916 0.780 1
C -142.8 99.1 -115.4 -1.6 -0.9 -0.8 2.816 1.619 1.894 4
H 53.4 294.5 80.2 -0.2 -3.7 -0.2 1.458 3.931 1.949 8
H 164.9 82.6 122.4 -0.3 4.3 1.2 0.391 -0.542 0.502 1
H 257.0 -225.4 95.7 -0.3 3.5 -1.5 0.477 -1.160 0.431 2
H 154.7 -210.4 -155.0 3.0 -1.6 2.7 1.675 1.230 -1.339 0
H -88.7 -260.3 81.9 -1.5 2.6 -2.2 0.958 -0.214 0.348 1
H -2.4 -173.9 211.8 0.3 -1.4 -0.7 0.313 -0.605 -1.088 -1
H -114.1 -108.9 -140.6 0.3 2.1 0.6 -0.050 -0.882 -0.482 1
H -226.7 109.0 -177.0 0.0 0.3 2.7 -1.576 0.155 -1.256 2

Sum of the work: 64 zJ. Energy above the relaxed shape: 62 zJ

BrC1C=CNC=C1:

13
positions, displacements, forces, work
Br 77.4 290.3 17.7 19.7 11.3 -9.5 -0.468 -0.581 0.468 10
C -6.1 77.3 101.7 -13.7 -9.7 6.2 -1.703 1.025 1.437 -11
C -129.5 54.7 29.2 -10.0 6.4 -4.1 6.589 -7.382 -5.145 46
C -119.8 -41.8 -80.2 2.8 -2.9 -11.1 -0.720 5.783 5.844 42
N 11.6 -97.8 -112.1 20.3 4.0 1.2 -19.572 -2.906 -10.306 211
C 106.8 -109.7 -31.9 -0.9 -20.3 9.5 6.178 6.298 5.415 41
C 100.9 -4.4 72.9 -16.9 -0.8 11.1 6.564 -7.580 -5.050 80
H -7.2 97.8 209.7 -7.6 -13.8 9.0 -0.527 1.721 -1.192 15
H -218.3 91.9 58.7 -7.5 -3.7 -6.7 -4.339 2.019 1.211 -8
H -224.5 -65.0 -124.9 -10.7 -0.1 -4.4 4.297 -0.302 -0.206 23
H -31.5 -166.4 -186.0 -15.7 6.4 -2.5 4.622 1.129 2.297 36
H 192.3 -151.0 -90.9 3.3 2.3 -18.9 -0.005 0.127 3.059 29
H 205.8 10.8 97.6 -4.9 7.5 -18.5 -0.917 0.650 2.169 15

Sum of the work: 528 zJ. Energy above the relaxed shape: 553 zJ